Conformers of CN(/C=C\Br)CF, calculated (gas phase, atoms numbered as in the SMILES, hydrogens last, ±0.4 kJ/mol)

conformer: shape, ΔE (kJ/mol)
1: C1-N2-C3-C4 21°; C1-N2-C6-F7 71°, 0.0
2: C1-N2-C3-C4 -153°; C1-N2-C6-F7 71°, 3.5
3: C1-N2-C3-C4 -180°; C1-N2-C6-F7 -1°, 33.9

14
CN(/C=C\Br)CF conformer 1, 0.0 kJ/mol
C 0.910 -0.892 -0.660
N 0.201 0.316 -0.255
C -0.472 0.374 0.955
C -0.369 -0.331 2.086
Br 0.805 -1.748 2.499
C -0.356 1.078 -1.299
F -1.455 0.443 -1.896
H 1.272 -0.743 -1.674
H 0.256 -1.764 -0.647
H 1.757 -1.076 -0.009
H -1.208 1.168 0.992
H -0.999 -0.075 2.919
H -0.716 2.031 -0.921
H 0.376 1.221 -2.089

14
CN(/C=C\Br)CF conformer 2, 3.5 kJ/mol
C -0.690 0.899 -1.326
N 0.098 0.026 -0.468
C -0.634 -0.913 0.245
C -0.439 -1.559 1.400
Br 0.964 -1.375 2.642
C 1.290 0.585 0.034
F 1.046 1.573 0.994
H -1.242 1.650 -0.758
H -0.023 1.406 -2.020
H -1.395 0.302 -1.900
H -1.543 -1.197 -0.271
H -1.157 -2.301 1.705
H 1.905 -0.174 0.502
H 1.820 1.077 -0.779

14
CN(/C=C\Br)CF conformer 3, 33.9 kJ/mol
C 0.507 -0.489 1.633
N 0.048 -0.151 0.297
C 0.511 0.976 -0.316
C 0.277 1.536 -1.515
Br -0.861 0.928 -2.896
C -0.896 -1.035 -0.351
F -1.155 -2.078 0.504
H -0.318 -0.530 2.343
H 1.023 -1.447 1.651
H 1.200 0.283 1.954
H 1.210 1.531 0.296
H 0.776 2.453 -1.772
H -1.838 -0.528 -0.557
H -0.485 -1.449 -1.271